Conformers of Cc1ncnc(S[C@H]2CO[C@H]3C[C@H]([P@@](C)CCO)NCC[C@@H]32)c1O (calculated, gas phase, atoms numbered as in the SMILES, hydrogens last, ±0.4 kJ/mol)

conformer: shape | relative energy (kJ/mol)
1: N5-C6-S7-C8 -82°; C6-S7-C8-C9 -127°; C12-C13-P14-C15 53°; C13-P14-C16-C17 -71°; P14-C16-C17-O18 65°; hydrogen bond O18-H···N3 2.25 Å | 0.00
2: N5-C6-S7-C8 -19°; C6-S7-C8-C9 88°; C12-C13-P14-C15 175°; C13-P14-C16-C17 176°; P14-C16-C17-O18 176° | 6.78
3: N5-C6-S7-C8 -30°; C6-S7-C8-C9 155°; C12-C13-P14-C15 -57°; C13-P14-C16-C17 71°; P14-C16-C17-O18 173° | 8.00
4: N5-C6-S7-C8 -106°; C6-S7-C8-C9 -100°; C12-C13-P14-C15 55°; C13-P14-C16-C17 171°; P14-C16-C17-O18 62°; hydrogen bond O24-H···O10 1.78 Å | 9.03
5: N5-C6-S7-C8 -34°; C6-S7-C8-C9 159°; C12-C13-P14-C15 68°; C13-P14-C16-C17 93°; P14-C16-C17-O18 178° | 11.06